# Bond lengths and angles, calculated (isolated molecules, atoms numbered as in the SMILES, hydrogens last)

## CN(c1cncnc1)c1cccc(C[C@]23CNCC[C@H]2NCO3)n1

| bond | length (Å) |
| --- | --- |
| C1-N2 | 1.451 |
| N2-C3 | 1.409 |
| C3:C4 | 1.388 |
| C4:N5 | 1.336 |
| N5:C6 | 1.328 |
| C6:N7 | 1.337 |
| N7:C8 | 1.329 |
| N2-C9 | 1.389 |
| C9:C10 | 1.404 |
| C10:C11 | 1.384 |
| C11:C12 | 1.389 |
| C12:C13 | 1.390 |
| C13-C14 | 1.501 |
| C14-C15 | 1.529 |
| C15-C16 | 1.533 |
| C16-N17 | 1.453 |
| N17-C18 | 1.457 |
| C18-C19 | 1.528 |
| C19-C20 | 1.520 |
| C20-N21 | 1.464 |
| N21-C22 | 1.443 |
| C22-O23 | 1.442 |
| C13:N24 | 1.339 |
| C8:C3 | 1.395 |
| N24:C9 | 1.335 |
| C20-C15 | 1.539 |
| O23-C15 | 1.433 |

| angle | value (degrees) |
| --- | --- |
| C1-N2-C3 | 118.4 |
| C1-N2-C9 | 119.0 |
| C3-N2-C9 | 120.0 |
| N2-C3-C4 | 122.0 |
| N2-C3-C8 | 121.7 |
| C4-C3-C8 | 116.2 |
| C3-C4-N5 | 122.5 |
| C4-N5-C6 | 116.0 |
| N5-C6-N7 | 126.9 |
| C6-N7-C8 | 116.2 |
| N7-C8-C3 | 122.2 |
| N2-C9-C10 | 121.0 |
| N2-C9-N24 | 116.7 |
| C10-C9-N24 | 122.2 |

## CN(c1cncnc1)c1cccc(C[C@]23CNCC[C@@H]2NCO3)n1

| bond | length (Å) |
| --- | --- |
| C1-N2 | 1.452 |
| N2-C3 | 1.411 |
| C3:C4 | 1.388 |
| C4:N5 | 1.336 |
| N5:C6 | 1.329 |
| C6:N7 | 1.336 |
| N7:C8 | 1.330 |
| N2-C9 | 1.388 |
| C9:C10 | 1.404 |
| C10:C11 | 1.384 |
| C11:C12 | 1.389 |
| C12:C13 | 1.390 |
| C13-C14 | 1.501 |
| C14-C15 | 1.546 |
| C15-C16 | 1.520 |
| C16-N17 | 1.462 |
| N17-C18 | 1.462 |
| C18-C19 | 1.545 |
| C19-C20 | 1.507 |
| C20-N21 | 1.460 |
| N21-C22 | 1.456 |
| C22-O23 | 1.453 |
| C13:N24 | 1.340 |
| C8:C3 | 1.394 |
| N24:C9 | 1.336 |
| C20-C15 | 1.527 |
| O23-C15 | 1.424 |

| angle | value (degrees) |
| --- | --- |
| C1-N2-C3 | 118.2 |
| C1-N2-C9 | 119.0 |
| C3-N2-C9 | 120.0 |
| N2-C3-C4 | 122.0 |
| N2-C3-C8 | 121.6 |
| C4-C3-C8 | 116.3 |
| C3-C4-N5 | 122.4 |
| C4-N5-C6 | 115.9 |
| N5-C6-N7 | 126.9 |
| C6-N7-C8 | 116.2 |
| N7-C8-C3 | 122.1 |
| N2-C9-C10 | 120.9 |
| N2-C9-N24 | 116.8 |
| C10-C9-N24 | 122.2 |

## CN(c1cncnn1)C(C)(C)CC(C)(C)[C@]1(CO)CCCCN1

| bond | length (Å) |
| --- | --- |
| C1-N2 | 1.452 |
| N2-C3 | 1.365 |
| C3:C4 | 1.424 |
| C4:N5 | 1.313 |
| N5:C6 | 1.344 |
| C6:N7 | 1.320 |
| N7:N8 | 1.332 |
| N2-C9 | 1.495 |
| C9-C10 | 1.530 |
| C9-C11 | 1.536 |
| C9-C12 | 1.549 |
| C12-C13 | 1.557 |
| C13-C14 | 1.537 |
| C13-C15 | 1.538 |
| C13-C16 | 1.584 |
| C16-C17 | 1.547 |
| C17-O18 | 1.412 |
| C16-C19 | 1.546 |
| C19-C20 | 1.530 |
| C20-C21 | 1.520 |
| C21-C22 | 1.520 |
| C22-N23 | 1.464 |
| N8:C3 | 1.339 |
| N23-C16 | 1.476 |

| angle | value (degrees) |
| --- | --- |
| C1-N2-C3 | 116.1 |
| C1-N2-C9 | 121.5 |
| C3-N2-C9 | 122.3 |
| N2-C3-C4 | 121.4 |
| N2-C3-N8 | 119.7 |
| C4-C3-N8 | 118.9 |
| C3-C4-N5 | 121.3 |
| C4-N5-C6 | 115.4 |
| N5-C6-N7 | 125.9 |
| C6-N7-N8 | 119.0 |
| N7-N8-C3 | 119.4 |
| N2-C9-C10 | 110.5 |
| N2-C9-C11 | 109.2 |
| N2-C9-C12 | 112.4 |

## CN(c1cncnn1)[C@H]1CC[C@H](Br)[C@@H]1Cc1ccn(CO)c1

| bond | length (Å) |
| --- | --- |
| C1-N2 | 1.453 |
| N2-C3 | 1.359 |
| C3:C4 | 1.425 |
| C4:N5 | 1.308 |
| N5:C6 | 1.349 |
| C6:N7 | 1.316 |
| N7:N8 | 1.341 |
| N2-C9 | 1.456 |
| C9-C10 | 1.545 |
| C10-C11 | 1.540 |
| C11-C12 | 1.523 |
| C12-Br13 | 1.968 |
| C12-C14 | 1.522 |
| C14-C15 | 1.531 |
| C15-C16 | 1.497 |
| C16:C17 | 1.424 |
| C17:C18 | 1.376 |
| C18:N19 | 1.367 |
| N19-C20 | 1.463 |
| C20-O21 | 1.387 |
| N19:C22 | 1.368 |
| N8:C3 | 1.336 |
| C14-C9 | 1.543 |
| C22:C16 | 1.376 |

| angle | value (degrees) |
| --- | --- |
| C1-N2-C3 | 117.9 |
| C1-N2-C9 | 118.2 |
| C3-N2-C9 | 120.8 |
| N2-C3-C4 | 122.6 |
| N2-C3-N8 | 117.9 |
| C4-C3-N8 | 119.5 |
| C3-C4-N5 | 121.3 |
| C4-N5-C6 | 115.3 |
| N5-C6-N7 | 125.7 |
| C6-N7-N8 | 119.5 |
| N7-N8-C3 | 118.4 |
| N2-C9-C10 | 113.8 |
| N2-C9-C14 | 115.9 |
| C10-C9-C14 | 105.1 |